**Computed bond dissociation enthalpies of FC1CC(C(F)(F)F)CO1 (isolated molecules, 298.15 K, ±0.02 eV)**

bond	radicals formed	bond dissociation enthalpy (eV)
C-F	F[C](F)C1COC(F)C1 + fluorine atom ([F])	5.531
C-F	fluorine atom ([F]) + FC(F)(F)C1C[CH]OC1	5.110
C-H	F[C]1CC(C(F)(F)F)CO1 + hydrogen atom ([H])	4.401
C-H	FC1[CH]C(C(F)(F)F)CO1 + hydrogen atom ([H])	4.383
C-H	FC1C[C](C(F)(F)F)CO1 + hydrogen atom ([H])	4.342
C-C	FC1C[CH]CO1 + F[C](F)F	4.263
C-H	FC1CC(C(F)(F)F)[CH]O1 + hydrogen atom ([H])	4.185